# Computed reaction enthalpies from bond strengths (isolated molecules, 298.15 K, bond dissociation enthalpies in kcal/mol, ±0.6 kcal/mol)

OCc1ccc2ccc(F)cc2n1 + Cl → OCc1ccc2ccc(Cl)cc2n1 + F: ΔH -3.6 kcal/mol
  broken: C-F in OCc1ccc2ccc(F)cc2n1 126.4, Cl-H in Cl 103.0
  formed: C-Cl in OCc1ccc2ccc(Cl)cc2n1 96.7, F-H in F 136.3